Electron affinities of radicals (calculated, isolated molecules, 298.15 K, ±2 kJ/mol)

radical	anion	electron affinity (kJ/mol)
[O]CN1CC1c1ccncc1	[O-]CN1CC1c1ccncc1	230.7
CSCCC(C)C[O]	CSCCC(C)C[O-]	199.7
[CH2]C(=O)Nc1cccc(CN)c1C=O	[CH2-]C(=O)Nc1cccc(CN)c1C=O	206.5
CC(=O)[N]c1cccc(CN)c1C=O	CC(=O)[N-]c1cccc(CN)c1C=O	295.9
CC(=O)Nc1cccc(C[NH])c1C=O	CC(=O)Nc1cccc(C[NH-])c1C=O	160.7
[CH2]C(=O)NCN=CCC(N)=O	[CH2-]C(=O)NCN=CCC(N)=O	227.5
CC(=O)[N]CN=CCC(N)=O	CC(=O)[N-]CN=CCC(N)=O	326.7
CC(=O)NCN=C[CH]C(N)=O	CC(=O)NCN=C[CH-]C(N)=O	236.2
CC(=O)NCN=CCC([NH])=O	CC(=O)NCN=CCC([NH-])=O	355.3
[CH2]S(=O)CPc1ccc(Cl)cc1	[CH2-]S(=O)CPc1ccc(Cl)cc1	196.8
CS(=O)[CH]Pc1ccc(Cl)cc1	CS(=O)[CH-]Pc1ccc(Cl)cc1	237.5